## Conformers (calculated, gas phase, atoms numbered as in the SMILES, hydrogens last, machine-learned potential, ±0.1 kcal/mol)

### CCN(CS[C@@H]1C[C@@H]2CO[C@H](N)S[C@@H]2C1)c1ncc[nH]1

conformer  shape                                                                                                                                                      ΔE (kcal/mol)
1          C1-C2-N3-C4 68°; C2-N3-C4-S5 141°; N3-C4-S5-C6 -53°; C4-S5-C6-C7 -72°; O10-C11-N12-H35 56°                                                                 0.00
2          C1-C2-N3-C4 101°; C2-N3-C4-S5 67°; N3-C4-S5-C6 70°; C4-S5-C6-C7 -171°; O10-C11-N12-H35 -66°                                                                0.57
3          C1-C2-N3-C4 -174°; C2-N3-C4-S5 75°; N3-C4-S5-C6 66°; C4-S5-C6-C7 -168°; O10-C11-N12-H35 59°; C7 on C8 axial; N12 on C11 equatorial; C15 on C14 equatorial  2.06
4          C1-C2-N3-C4 117°; C2-N3-C4-S5 61°; N3-C4-S5-C6 69°; C4-S5-C6-C7 -87°; O10-C11-N12-H35 61°                                                                  2.55
5          C1-C2-N3-C4 68°; C2-N3-C4-S5 145°; N3-C4-S5-C6 -55°; C4-S5-C6-C7 79°; O10-C11-N12-H35 63°                                                                  2.58

### CCN(CS[C@@H]1C[C@H]2CO[C@@H](N)S[C@H]2C1)c1ncc[nH]1

conformer  shape                                                                                                                                                        ΔE (kcal/mol)
1          C1-C2-N3-C4 138°; C2-N3-C4-S5 51°; N3-C4-S5-C6 68°; C4-S5-C6-C7 47°; O10-C11-N12-H35 59°; C7 on C8 axial; N12 on C11 equatorial; C15 on C14 equatorial       0.00
2          C1-C2-N3-C4 69°; C2-N3-C4-S5 145°; N3-C4-S5-C6 -48°; C4-S5-C6-C7 76°; O10-C11-N12-H35 -176°; C7 on C8 axial; N12 on C11 equatorial; C15 on C14 equatorial    0.14
3          C1-C2-N3-C4 70°; C2-N3-C4-S5 138°; N3-C4-S5-C6 -60°; C4-S5-C6-C7 -168°; O10-C11-N12-H35 -173°; C7 on C8 axial; N12 on C11 equatorial; C15 on C14 equatorial  0.52
4          C1-C2-N3-C4 99°; C2-N3-C4-S5 68°; N3-C4-S5-C6 69°; C4-S5-C6-C7 -174°; O10-C11-N12-H35 66°                                                                    1.71
5          C1-C2-N3-C4 68°; C2-N3-C4-S5 131°; N3-C4-S5-C6 171°; C4-S5-C6-C7 -71°; O10-C11-N12-H35 -173°; C7 on C8 axial; N12 on C11 equatorial; C15 on C14 equatorial   2.46